Calculated reaction energies (isolated molecules, 298.15 K, ±1.2 kcal/mol)

{"reaction": "c1ccc2c(OC3CCC4NCCCCCC43)cccc2c1 + ClCl (chlorine) -> ClC1CC2NCCCCCC2C1Oc1cccc2ccccc12 + Cl (hydrogen chloride)", "type": "chlorination of a saturated carbon", "delta_h_kcal_per_mol": -29.2}
{"reaction": "c1ccc2c(OC3CCC4NCCCCCC43)cccc2c1 + ClCl (chlorine) -> ClC12CCCCCNC1CCC2Oc1cccc2ccccc12 + Cl (hydrogen chloride)", "type": "chlorination of a saturated carbon", "delta_h_kcal_per_mol": -31.1}
{"reaction": "c1ccc2c(OC3CCC4NCCCCCC43)cccc2c1 + O[N+](=O)[O-] (nitric acid) -> O=[N+]([O-])c1cc(OC2CCC3NCCCCCC32)c2ccccc2c1 + O (water)", "type": "nitration of the aromatic ring with nitric acid", "delta_h_kcal_per_mol": -30.6}
{"reaction": "c1ccc2c(OC3CCC4NCCCCCC43)cccc2c1 + O[N+](=O)[O-] (nitric acid) -> O=[N+]([O-])c1ccc(OC2CCC3NCCCCCC32)c2ccccc12 + O (water)", "type": "nitration of the aromatic ring with nitric acid", "delta_h_kcal_per_mol": -28.1}
{"reaction": "c1ccc2c(OC3CCC4NCCCCCC43)cccc2c1 + ClCl (chlorine) -> Clc1ccc(OC2CCC3NCCCCCC32)c2ccccc12 + Cl (hydrogen chloride)", "type": "chlorination of the aromatic ring", "delta_h_kcal_per_mol": -29.3}
{"reaction": "c1ccc2c(OC3CCC4NCCCCCC43)cccc2c1 + ClCl (chlorine) -> Clc1cccc2c(OC3CCC4NCCCCCC43)cccc12 + Cl (hydrogen chloride)", "type": "chlorination of the aromatic ring", "delta_h_kcal_per_mol": -28.8}
{"reaction": "c1ccc2c(Oc3cccc4ccccc34)cccc2c1 + ClCl (chlorine) -> Clc1cc(Oc2cccc3ccccc23)c2ccccc2c1 + Cl (hydrogen chloride)", "type": "chlorination of the aromatic ring", "delta_h_kcal_per_mol": -29.5}
{"reaction": "c1ccc2c(Oc3cccc4ccccc34)cccc2c1 + O[N+](=O)[O-] (nitric acid) -> O=[N+]([O-])c1ccc(Oc2cccc3ccccc23)c2ccccc12 + O (water)", "type": "nitration of the aromatic ring with nitric acid", "delta_h_kcal_per_mol": -27.7}
{"reaction": "c1ccc2c(Oc3cccc4ccccc34)cccc2c1 + ClCl (chlorine) -> Clc1ccc2c(Oc3cccc4ccccc34)cccc2c1 + Cl (hydrogen chloride)", "type": "chlorination of the aromatic ring", "delta_h_kcal_per_mol": -29.6}
{"reaction": "c1ccc2c(Oc3cccc4ccccc34)cccc2c1 + O[N+](=O)[O-] (nitric acid) -> O=[N+]([O-])c1ccc2ccccc2c1Oc1cccc2ccccc12 + O (water)", "type": "nitration of the aromatic ring with nitric acid", "delta_h_kcal_per_mol": -25.2}
{"reaction": "c1ccc2c(Oc3ccncn3)cccc2c1 + ClCl (chlorine) -> Clc1cccc2c(Oc3ccncn3)cccc12 + Cl (hydrogen chloride)", "type": "chlorination of the aromatic ring", "delta_h_kcal_per_mol": -29.0}
{"reaction": "c1ccc2c(Oc3ccncn3)cccc2c1 + O[N+](=O)[O-] (nitric acid) -> O=[N+]([O-])c1nccc(Oc2cccc3ccccc23)n1 + O (water)", "type": "nitration of the aromatic ring with nitric acid", "delta_h_kcal_per_mol": -25.1}
{"reaction": "c1ccc2c(Oc3ccncn3)cccc2c1 + O[N+](=O)[O-] (nitric acid) -> O=[N+]([O-])c1ccc2ccccc2c1Oc1ccncn1 + O (water)", "type": "nitration of the aromatic ring with nitric acid", "delta_h_kcal_per_mol": -26.3}
{"reaction": "c1ccc2c(Oc3ccncn3)cccc2c1 + ClCl (chlorine) -> Clc1ccc2cccc(Oc3ccncn3)c2c1 + Cl (hydrogen chloride)", "type": "chlorination of the aromatic ring", "delta_h_kcal_per_mol": -29.4}
{"reaction": "c1ccc2c(SCc3cccc4ncccc34)nccc2c1 + ClCl (chlorine) -> ClC(Sc1nccc2ccccc12)c1cccc2ncccc12 + Cl (hydrogen chloride)", "type": "chlorination of a saturated carbon", "delta_h_kcal_per_mol": -26.2}
{"reaction": "c1ccc2c(SCc3cccc4ncccc34)nccc2c1 + ClCl (chlorine) -> Clc1ccc2ccnc(SCc3cccc4ncccc34)c2c1 + Cl (hydrogen chloride)", "type": "chlorination of the aromatic ring", "delta_h_kcal_per_mol": -28.8}
{"reaction": "c1ccc2c(SCc3cccc4ncccc34)nccc2c1 + ClCl (chlorine) -> Clc1ccnc2cccc(CSc3nccc4ccccc34)c12 + Cl (hydrogen chloride)", "type": "chlorination of the aromatic ring", "delta_h_kcal_per_mol": -23.5}
{"reaction": "c1ccc2c(SCc3cccc4ncccc34)nccc2c1 + O[N+](=O)[O-] (nitric acid) -> O=[N+]([O-])c1ccc2c(SCc3cccc4ncccc34)nccc2c1 + O (water)", "type": "nitration of the aromatic ring with nitric acid", "delta_h_kcal_per_mol": -29.2}
{"reaction": "c1ccc2c(SCc3cccc4ncccc34)nccc2c1 + O[N+](=O)[O-] (nitric acid) -> O=[N+]([O-])c1cc2ccccc2c(SCc2cccc3ncccc23)n1 + O (water)", "type": "nitration of the aromatic ring with nitric acid", "delta_h_kcal_per_mol": -31.2}
{"reaction": "c1ccc2c(SCc3cccc4ncccc34)nccc2c1 + OO (hydrogen peroxide) -> O=S(Cc1cccc2ncccc12)c1nccc2ccccc12 + O (water)", "type": "oxidation of the sulfur atom with hydrogen peroxide", "delta_h_kcal_per_mol": -48.5}
{"reaction": "c1ccc2c(SCc3cccc4ncccc34)nccc2c1 + C (methane) -> CSc1nccc2ccccc12 + Cc1cccc2ncccc12", "type": "exchange of groups with methane", "delta_h_kcal_per_mol": 3.0}